Computed enthalpies of isomers (isolated molecules, 298.15 K)

C8H13F2NO (±0.2 kcal/mol):

| isomer | enthalpy above the lowest of these (kcal/mol) |
| --- | --- |
| CC(C)(C)[C@H]1NC(=O)[C@@H]1C(F)F | 0.0 |
| CC(C)(C)[C@H]1NC(=O)[C@H]1C(F)F | 5.3 |

C17H21N3O (±0.3 kcal/mol):

| isomer | enthalpy above the lowest of these (kcal/mol) |
| --- | --- |
| c1cc2ncc(OC[C@H]3CC[C@H]4CCCC[C@@H]43)cc2nn1 | 0.0 |
| c1cc2ncc(OC[C@H]3CC[C@@H]4CCCC[C@@H]43)cc2nn1 | 0.6 |
| c1cc2ncc(OC[C@H]3CC[C@H]4CCCC[C@H]43)cc2nn1 | 1.0 |
| c1cc2ncc(OC[C@H]3CC[C@@H]4CCCC[C@H]43)cc2nn1 | 1.1 |

C15H34N2OSSi (±0.3 kcal/mol):

| isomer | enthalpy above the lowest of these (kcal/mol) |
| --- | --- |
| CN(N)CC[C@H]1CCCC[C@H]([Si](C)(C)CCO)[C@H](S)C1 | 0.0 |
| CN(N)CC[C@H]1CCCC[C@H]([Si](C)(C)CCO)[C@@H](S)C1 | 3.0 |
| CN(N)CC[C@H]1CCCC[C@@H]([Si](C)(C)CCO)[C@H](S)C1 | 3.1 |
| CN(N)CC[C@H]1CCCC[C@@H]([Si](C)(C)CCO)[C@@H](S)C1 | 3.4 |

C9H16O3S (±0.2 kcal/mol):

| isomer | enthalpy above the lowest of these (kcal/mol) |
| --- | --- |
| CCO[C@H]1SC[C@H]2CCO[C@H]2[C@H]1O | 0.0 |
| CCO[C@H]1SC[C@H]2CCO[C@@H]2[C@@H]1O | 0.5 |
| CCO[C@H]1SC[C@H]2CCO[C@@H]2[C@H]1O | 0.7 |
| CCO[C@H]1SC[C@H]2CCO[C@H]2[C@@H]1O | 2.7 |

C5H8N2O3 (±0.5 kcal/mol):

| isomer | enthalpy above the lowest of these (kcal/mol) |
| --- | --- |
| CC(=O)NC(=O)NC(C)=O | 0.0 |
| NCC(=O)/N=C/CC(=O)O | 36.9 |
| C#CC[C@H](O)CN[N+](=O)[O-] | 151.2 |

C10H13NO (±0.2 kcal/mol):

| isomer | enthalpy above the lowest of these (kcal/mol) |
| --- | --- |
| C=CC/C=C/C=C/C=C/C(N)=O | 0.0 |
| C=CC/C=C/C=C\C=C\C(N)=O | 1.3 |
| C=CC/C=C/C=C\C=C/C(N)=O | 3.6 |

C12H17N4O2PS (±0.3 kcal/mol):

| isomer | enthalpy above the lowest of these (kcal/mol) |
| --- | --- |
| CP(C)[C@H]1CNC[C@]1(C#N)S(=O)(=O)Nc1cccnc1 | 0.0 |
| CP(C)[C@H]1CNC[C@@]1(C#N)S(=O)(=O)Nc1cccnc1 | 1.2 |

C9H12O4 (±0.2 kcal/mol):

| isomer | enthalpy above the lowest of these (kcal/mol) |
| --- | --- |
| COC(=O)/C=C(\OC(C)=O)C1CC1 | 0.0 |
| COC(=O)/C=C(/OC(C)=O)C1CC1 | 1.6 |